**Conformers (computed, isolated molecules, atoms numbered as in the SMILES, hydrogens last, machine-learned potential, ±0.4 kJ/mol)**

**CSc1ccc2ccc(C(C)=O)cc2n1**

conformer,shape,relative energy (kJ/mol)
1,C1-S2-C3-C4 179°; C8-C9-C10-C11 180°,0.0
2,C1-S2-C3-C4 180°; C8-C9-C10-C11 0°,4.4

**CSc1ccc2ccc(C(N)=O)cc2n1**

conformer,shape,relative energy (kJ/mol)
1,C1-S2-C3-C4 -179°; C8-C9-C10-N11 163°; C9-C10-N11-H23 -20°,0.0
2,C1-S2-C3-C4 -179°; C8-C9-C10-N11 -21°; C9-C10-N11-H23 -171°,3.5